Effects of one substituent, computed (isolated molecules, 298.15 K, machine-learned potential, ±0.6 kcal/mol):

Bond dissociation enthalpy

| substituent | molecule | product | bond dissociation enthalpy (kcal/mol) |
| --- | --- | --- | --- |
| aminomethyl | NCC(O)Cc1ccc([N+](=O)[O-])cc1 | NC[C](O)Cc1ccc([N+](=O)[O-])cc1 + [H] | 93.0 |
| hydroxymethyl | O=[N+]([O-])c1ccc(CC(O)CO)cc1 | O=[N+]([O-])c1ccc(C[C](O)CO)cc1 + [H] | 93.8 |
| amino | NC(O)Cc1ccc([N+](=O)[O-])cc1 | N[C](O)Cc1ccc([N+](=O)[O-])cc1 + [H] | 93.8 |
| methoxy | COC(O)Cc1ccc([N+](=O)[O-])cc1 | CO[C](O)Cc1ccc([N+](=O)[O-])cc1 + [H] | 97.0 |
| cyclobutyl | O=[N+]([O-])c1ccc(CC(O)C2CCC2)cc1 | O=[N+]([O-])c1ccc(C[C](O)C2CCC2)cc1 + [H] | 94.1 |
| H | O=[N+]([O-])c1ccc(CCO)cc1 | O=[N+]([O-])c1ccc(C[CH]O)cc1 + [H] | 95.5 |
| propargyl | C#CCC(O)Cc1ccc([N+](=O)[O-])cc1 | C#CC[C](O)Cc1ccc([N+](=O)[O-])cc1 + [H] | 94.7 |
| ethyl | CCC(O)Cc1ccc([N+](=O)[O-])cc1 | CC[C](O)Cc1ccc([N+](=O)[O-])cc1 + [H] | 94.8 |

| substituent | molecule | product | bond dissociation enthalpy (kcal/mol) |
| --- | --- | --- | --- |
| acetoxy | CC(=O)Oc1cccc(C(=O)CC(F)(F)F)c1 | CC(=O)Oc1[c]c(C(=O)CC(F)(F)F)ccc1 + [H] | 111.6 |
| methyl | Cc1cccc(C(=O)CC(F)(F)F)c1 | Cc1[c]c(C(=O)CC(F)(F)F)ccc1 + [H] | 111.6 |
| cyano | N#Cc1cccc(C(=O)CC(F)(F)F)c1 | N#Cc1[c]c(C(=O)CC(F)(F)F)ccc1 + [H] | 113.3 |
| bromo | O=C(CC(F)(F)F)c1cccc(Br)c1 | O=C(CC(F)(F)F)c1[c]c(Br)ccc1 + [H] | 112.9 |
| ethynyl | C#Cc1cccc(C(=O)CC(F)(F)F)c1 | C#Cc1[c]c(C(=O)CC(F)(F)F)ccc1 + [H] | 112.9 |
| methoxy | COc1cccc(C(=O)CC(F)(F)F)c1 | COc1[c]c(C(=O)CC(F)(F)F)ccc1 + [H] | 112.7 |
| methylthio | CSc1cccc(C(=O)CC(F)(F)F)c1 | CSc1[c]c(C(=O)CC(F)(F)F)ccc1 + [H] | 111.7 |
| aminomethyl | NCc1cccc(C(=O)CC(F)(F)F)c1 | NCc1[c]c(C(=O)CC(F)(F)F)ccc1 + [H] | 112.2 |

Deprotonation enthalpy

| substituent | molecule | product | deprotonation enthalpy (kcal/mol) |
| --- | --- | --- | --- |
| methylsulfinyl | CS(=O)CC(=O)C(=O)O | CS(=O)[CH-]C(=O)C(=O)O | 323.7 |
| ethynyl | C#CCC(=O)C(=O)O | C#C[CH-]C(=O)C(=O)O | 326.0 |
| carbamoyl | NC(=O)CC(=O)C(=O)O | NC(=O)[CH-]C(=O)C(=O)O | 317.8 |
| chloro | O=C(O)C(=O)CCl | O=C(O)C(=O)[CH-]Cl | 329.6 |
| 4-(trifluoromethyl)phenyl | O=C(O)C(=O)Cc1ccc(C(F)(F)F)cc1 | O=C(O)C(=O)[CH-]c1ccc(C(F)(F)F)cc1 | 319.1 |
| nitro | O=C(O)C(=O)C[N+](=O)[O-] | O=C(O)C(=O)[CH-][N+](=O)[O-] | 314.7 |
| dihydroxyboryl | O=C(O)C(=O)CB(O)O | O=C(O)C(=O)[CH-]B(O)O | 327.8 |
| dimethylphosphino | CP(C)CC(=O)C(=O)O | CP(C)[CH-]C(=O)C(=O)O | 335.2 |